## Acidities of CNC12CCC1CCCCCC2C(C)(C)C (calculated, isolated molecules, 298.15 K, ±3 kJ/mol)

ion formed: atom; deprotonation enthalpy (kJ/mol)
C[N-]C12CCC1CCCCCC2C(C)(C)C: N; 1586.5